Enthalpies of homolysis of Oc1csnn1, computed (gas phase, 298.15 K, from a machine-learned potential, ±0.4 kcal/mol):

bond: radicals formed, enthalpy of homolysis (kcal/mol)
- O-H: [O]c1csnn1 + hydrogen atom ([H]), 86.3
- C-O: hydroxyl radical ([OH]) + [c]1csnn1, 116.3
- C-H: Oc1[c]snn1 + hydrogen atom ([H]), 120.3